## Computed bond dissociation enthalpy by substituent (gas phase, 298.15 K, ±0.5 kcal/mol)

| substituent | molecule | product | bond dissociation enthalpy (kcal/mol) |
| --- | --- | --- | --- |
| methylsulfonyl | CS(=O)(=O)CC(O)CCO | CS(=O)(=O)C[CH]CCO + [OH] | 93.0 |
| bromo | OCCC(O)CBr | OCC[CH]CBr + [OH] | 94.1 |
| dimethylamino | CN(C)CC(O)CCO | CN(C)C[CH]CCO + [OH] | 94.5 |
| tert-butyl | CC(C)(C)CC(O)CCO | CC(C)(C)C[CH]CCO + [OH] | 95.3 |
| methoxy | COCC(O)CCO | COC[CH]CCO + [OH] | 95.3 |
| aminomethyl | NCCC(O)CCO | NCC[CH]CCO + [OH] | 95.7 |
| chloro | OCCC(O)CCl | OCC[CH]CCl + [OH] | 96.0 |
| formyl | O=CCC(O)CCO | O=CC[CH]CCO + [OH] | 96.1 |
| methylthio | CSCC(O)CCO | CSC[CH]CCO + [OH] | 96.3 |
| carboxy | O=C(O)CC(O)CCO | O=C(O)C[CH]CCO + [OH] | 96.5 |
| fluoro | OCCC(O)CF | OCC[CH]CF + [OH] | 96.5 |
| nitro | O=[N+]([O-])CC(O)CCO | O=[N+]([O-])C[CH]CCO + [OH] | 96.6 |
| hydroxymethyl | OCCC(O)CCO | OCC[CH]CCO + [OH] | 96.6 |
| mercapto | OCCC(O)CS | OCC[CH]CS + [OH] | 96.7 |
| trifluoromethyl | OCCC(O)CC(F)(F)F | OCC[CH]CC(F)(F)F + [OH] | 96.8 |
| amino | NCC(O)CCO | NC[CH]CCO + [OH] | 96.8 |
| vinyl | C=CCC(O)CCO | C=CC[CH]CCO + [OH] | 96.9 |
| ethyl | CCCC(O)CCO | CCC[CH]CCO + [OH] | 97.0 |
| methyl | CCC(O)CCO | CC[CH]CCO + [OH] | 97.0 |
| acetamido | CC(=O)NCC(O)CCO | CC(=O)NC[CH]CCO + [OH] | 97.0 |
| acetoxy | CC(=O)OCC(O)CCO | CC(=O)OC[CH]CCO + [OH] | 97.2 |
| hydroxy | OCCC(O)CO | OC[CH]CCO + [OH] | 97.2 |
| H | CC(O)CCO | C[CH]CCO + [OH] | 97.2 |
| phenyl | OCCC(O)Cc1ccccc1 | OCC[CH]Cc1ccccc1 + [OH] | 97.3 |
| acetyl | CC(=O)CC(O)CCO | CC(=O)C[CH]CCO + [OH] | 97.3 |
| cyclopropyl | OCCC(O)CC1CC1 | OCC[CH]CC1CC1 + [OH] | 97.4 |
| isopropyl | CC(C)CC(O)CCO | CC(C)C[CH]CCO + [OH] | 97.6 |
| carbamoyl | NC(=O)CC(O)CCO | NC(=O)C[CH]CCO + [OH] | 97.7 |
| methoxycarbonyl | COC(=O)CC(O)CCO | COC(=O)C[CH]CCO + [OH] | 97.7 |
| cyano | N#CCC(O)CCO | N#CC[CH]CCO + [OH] | 97.8 |
| benzyl | OCCC(O)CCc1ccccc1 | OCC[CH]CCc1ccccc1 + [OH] | 97.8 |
| ethynyl | C#CCC(O)CCO | C#CC[CH]CCO + [OH] | 98.4 |

| substituent | molecule | product | bond dissociation enthalpy (kcal/mol) |
| --- | --- | --- | --- |
| vinyl | C=CCS(=O)(=O)NCC | C=C[CH]S(=O)(=O)NCC + [H] | 87.8 |
| dimethylamino | CCNS(=O)(=O)CN(C)C | CCNS(=O)(=O)[CH]N(C)C + [H] | 90.0 |
| ethynyl | C#CCS(=O)(=O)NCC | C#C[CH]S(=O)(=O)NCC + [H] | 91.1 |
| amino | CCNS(=O)(=O)CN | CCNS(=O)(=O)[CH]N + [H] | 91.5 |
| phenyl | CCNS(=O)(=O)Cc1ccccc1 | CCNS(=O)(=O)[CH]c1ccccc1 + [H] | 92.1 |
| mercapto | CCNS(=O)(=O)CS | CCNS(=O)(=O)[CH]S + [H] | 92.7 |
| methylthio | CCNS(=O)(=O)CSC | CCNS(=O)(=O)[CH]SC + [H] | 93.5 |
| hydroxy | CCNS(=O)(=O)CO | CCNS(=O)(=O)[CH]O + [H] | 94.1 |
| acetamido | CCNS(=O)(=O)CNC(C)=O | CCNS(=O)(=O)[CH]NC(C)=O + [H] | 94.5 |
| cyano | CCNS(=O)(=O)CC#N | CCNS(=O)(=O)[CH]C#N + [H] | 95.5 |
| formyl | CCNS(=O)(=O)CC=O | CCNS(=O)(=O)[CH]C=O + [H] | 96.2 |
| methoxy | CCNS(=O)(=O)COC | CCNS(=O)(=O)[CH]OC + [H] | 97.8 |
| chloro | CCNS(=O)(=O)CCl | CCNS(=O)(=O)[CH]Cl + [H] | 97.8 |
| cyclopropyl | CCNS(=O)(=O)CC1CC1 | CCNS(=O)(=O)[CH]C1CC1 + [H] | 97.9 |
| carbamoyl | CCNS(=O)(=O)CC(N)=O | CCNS(=O)(=O)[CH]C(N)=O + [H] | 98.3 |
| carboxy | CCNS(=O)(=O)CC(=O)O | CCNS(=O)(=O)[CH]C(=O)O + [H] | 98.5 |
| methoxycarbonyl | CCNS(=O)(=O)CC(=O)OC | CCNS(=O)(=O)[CH]C(=O)OC + [H] | 98.8 |
| bromo | CCNS(=O)(=O)CBr | CCNS(=O)(=O)[CH]Br + [H] | 98.9 |
| isopropyl | CCNS(=O)(=O)CC(C)C | CCNS(=O)(=O)[CH]C(C)C + [H] | 99.2 |
| acetoxy | CCNS(=O)(=O)COC(C)=O | CCNS(=O)(=O)[CH]OC(C)=O + [H] | 99.2 |
| tert-butyl | CCNS(=O)(=O)CC(C)(C)C | CCNS(=O)(=O)[CH]C(C)(C)C + [H] | 99.2 |
| acetyl | CCNS(=O)(=O)CC(C)=O | CCNS(=O)(=O)[CH]C(C)=O + [H] | 99.4 |
| methyl | CCNS(=O)(=O)CC | C[CH]S(=O)(=O)NCC + [H] | 100.1 |
| benzyl | CCNS(=O)(=O)CCc1ccccc1 | CCNS(=O)(=O)[CH]Cc1ccccc1 + [H] | 100.2 |
| ethyl | CCCS(=O)(=O)NCC | CC[CH]S(=O)(=O)NCC + [H] | 100.3 |
| fluoro | CCNS(=O)(=O)CF | CCNS(=O)(=O)[CH]F + [H] | 100.6 |
| nitro | CCNS(=O)(=O)C[N+](=O)[O-] | CCNS(=O)(=O)[CH][N+](=O)[O-] + [H] | 100.9 |
| hydroxymethyl | CCNS(=O)(=O)CCO | CCNS(=O)(=O)[CH]CO + [H] | 101.2 |
| aminomethyl | CCNS(=O)(=O)CCN | CCNS(=O)(=O)[CH]CN + [H] | 101.3 |
| methylsulfonyl | CCNS(=O)(=O)CS(C)(=O)=O | CCNS(=O)(=O)[CH]S(C)(=O)=O + [H] | 102.9 |
| trifluoromethyl | CCNS(=O)(=O)CC(F)(F)F | CCNS(=O)(=O)[CH]C(F)(F)F + [H] | 103.5 |
| H | CCNS(C)(=O)=O | [CH2]S(=O)(=O)NCC + [H] | 103.9 |

| substituent | molecule | product | bond dissociation enthalpy (kcal/mol) |
| --- | --- | --- | --- |
| diazomethyl | CC(C=[N+]=[N-])CCF | [CH3] + [N-]=[N+]=C[CH]CCF | 63.4 |
| vinyl | C=CC(C)CCF | C=C[CH]CCF + [CH3] | 75.3 |
| phenyl | CC(CCF)c1ccccc1 | [CH3] + FCC[CH]c1ccccc1 | 78.0 |
| ethynyl | C#CC(C)CCF | C#C[CH]CCF + [CH3] | 79.0 |
| formyl | CC(C=O)CCF | [CH3] + O=C[CH]CCF | 80.4 |
| dimethylamino | CC(CCF)N(C)C | [CH3] + CN(C)[CH]CCF | 80.7 |
| acetyl | CC(=O)C(C)CCF | CC(=O)[CH]CCF + [CH3] | 81.4 |
| amino | CC(N)CCF | [CH3] + N[CH]CCF | 82.4 |
| methylthio | CSC(C)CCF | CS[CH]CCF + [CH3] | 82.5 |
| acetamido | CC(=O)NC(C)CCF | CC(=O)N[CH]CCF + [CH3] | 82.7 |
| cyano | CC(C#N)CCF | [CH3] + N#C[CH]CCF | 83.0 |
| carboxy | CC(CCF)C(=O)O | [CH3] + O=C(O)[CH]CCF | 83.8 |
| methoxycarbonyl | COC(=O)C(C)CCF | COC(=O)[CH]CCF + [CH3] | 83.9 |
| peroxycarboxy | CC(CCF)C(=O)OO | [CH3] + O=C([CH]CCF)OO | 84.2 |
| carbamoyl | CC(CCF)C(N)=O | [CH3] + NC(=O)[CH]CCF | 84.4 |
| mercapto | CC(S)CCF | [CH3] + FCC[CH]S | 84.4 |
| tert-butyl | CC(CCF)C(C)(C)C | [CH3] + CC(C)(C)[CH]CCF | 86.3 |
| hydroxy | CC(O)CCF | [CH3] + O[CH]CCF | 86.3 |
| methoxy | COC(C)CCF | CO[CH]CCF + [CH3] | 86.6 |
| isopropyl | CC(C)C(C)CCF | CC(C)[CH]CCF + [CH3] | 86.9 |
| ethyl | CCC(C)CCF | CC[CH]CCF + [CH3] | 87.2 |
| cyclopropyl | CC(CCF)C1CC1 | [CH3] + FCC[CH]C1CC1 | 87.2 |
| methyl | CC(C)CCF | [CH3] + C[CH]CCF | 87.6 |
| dimethoxyphosphoryl | COP(=O)(OC)C(C)CCF | COP(=O)([CH]CCF)OC + [CH3] | 87.8 |
| aminomethyl | CC(CN)CCF | [CH3] + NC[CH]CCF | 88.1 |
| hydroxymethyl | CC(CO)CCF | [CH3] + OC[CH]CCF | 88.3 |
| nitro | CC(CCF)[N+](=O)[O-] | [CH3] + O=[N+]([O-])[CH]CCF | 88.5 |
| benzyl | CC(CCF)Cc1ccccc1 | [CH3] + FCC[CH]Cc1ccccc1 | 88.6 |
| chloro | CC(Cl)CCF | [CH3] + FCC[CH]Cl | 89.4 |
| H | CCCCF | [CH3] + [CH2]CCF | 89.6 |
| methylsulfonyl | CC(CCF)S(C)(=O)=O | [CH3] + CS(=O)(=O)[CH]CCF | 90.0 |
| bromo | CC(Br)CCF | [CH3] + FCC[CH]Br | 90.2 |
| acetoxy | CC(=O)OC(C)CCF | CC(=O)O[CH]CCF + [CH3] | 90.4 |
| trifluoromethyl | CC(CCF)C(F)(F)F | [CH3] + FCC[CH]C(F)(F)F | 91.3 |
| phosphonooxy | CC(CCF)OP(=O)(O)O | [CH3] + O=P(O)(O)O[CH]CCF | 91.8 |
| fluoro | CC(F)CCF | [CH3] + F[CH]CCF | 93.4 |